# Conformers of CC[C@H]1C[C@](C)(OC(F)(F)F)[C@@](O)(S)C[C@H]1[C@H](OC(N)=O)P(C)C, calculated (gas phase, atoms numbered as in the SMILES, hydrogens last, ±0.004 eV)

conformer	shape	relative energy (eV)
1	C1-C2-C3-C4 133°; C4-C5-O7-C8 85°; C5-O7-C8-F9 76°; C5-C12-O13-H36 57°; C5-C12-S14-H37 -174°; C2 on C3 axial; C6 on C5 axial; O7 on C5 equatorial; O13 on C12 axial; S14 on C12 equatorial; C17 on C16 equatorial	0.000
2	C1-C2-C3-C4 51°; C4-C5-O7-C8 86°; C5-O7-C8-F9 -46°; C5-C12-O13-H36 57°; C5-C12-S14-H37 -173°; C2 on C3 axial; C6 on C5 axial; O7 on C5 equatorial; O13 on C12 axial; S14 on C12 equatorial; C17 on C16 equatorial	0.130
3	C1-C2-C3-C4 136°; C4-C5-O7-C8 -178°; C5-O7-C8-F9 -40°; C5-C12-O13-H36 64°; C5-C12-S14-H37 -177°; C2 on C3 axial; C6 on C5 axial; O7 on C5 equatorial; O13 on C12 axial; S14 on C12 equatorial; C17 on C16 equatorial	0.192
4	C1-C2-C3-C4 49°; C4-C5-O7-C8 180°; C5-O7-C8-F9 -42°; C5-C12-O13-H36 167°; C5-C12-S14-H37 -65°; C2 on C3 axial; C6 on C5 axial; O7 on C5 equatorial; O13 on C12 axial; S14 on C12 equatorial; C17 on C16 equatorial	0.201
5	C1-C2-C3-C4 64°; C4-C5-O7-C8 80°; C5-O7-C8-F9 -44°; C5-C12-O13-H36 151°; C5-C12-S14-H37 -55°	0.256